**Reaction enthalpies from bond strengths, computed (gas phase, 298.15 K, bond dissociation enthalpies in kcal/mol, ±0.5 kcal/mol)**

CC(=O)CN(C)C(=O)CC#N + Br -> CC(=O)CN(C)C(=O)CBr + C#N; broken C-C in CC(=O)CN(C)C(=O)CC#N 115.5, Br-H in Br 87.2; formed C-Br in CC(=O)CN(C)C(=O)CBr 65.3, C-H in C#N 126.3; ΔH 202.7 - 191.6 = 11.1 kcal/mol

COC(=O)CC(=O)N(C)CC(=O)OC + OO -> COC(=O)CC(=O)N(C)CC(=O)O + COO; broken C-O in COC(=O)CC(=O)N(C)CC(=O)OC 100.6, O-O in OO 50.1; formed C-O in COC(=O)CC(=O)N(C)CC(=O)O 110.0, O-O in COO 44.1; ΔH 150.7 - 154.1 = -3.4 kcal/mol

CSC=CCOO + Br -> CSC=CCBr + OO; broken C-O in CSC=CCOO 52.9, Br-H in Br 87.2; formed C-Br in CSC=CCBr 53.1, O-H in OO 86.9; ΔH 140.1 - 140.0 = 0.1 kcal/mol

FCC1C=CCCC1Cc1ccccc1 + Cl -> FCCl + C1=CCC(Cc2ccccc2)CC1; broken C-C in FCC1C=CCCC1Cc1ccccc1 75.8, Cl-H in Cl 103.0; formed C-Cl in FCCl 84.9, C-H in C1=CCC(Cc2ccccc2)CC1 84.4; ΔH 178.8 - 169.3 = 9.5 kcal/mol

C=CCC(O)OC + S -> COC(O)S + C=CC; broken C-C in C=CCC(O)OC 75.8, S-H in S 90.9; formed C-S in COC(O)S 72.4, C-H in C=CC 87.4; ΔH 166.7 - 159.8 = 6.9 kcal/mol